Relaxed molecules, calculated positions (Å). Atoms in the order of the SMILES, hydrogens last

CC(=O)C/C=C\[C@H](O)[N+](=O)[O-]

Bonds of each atom but hydrogen, with their lengths:
C1: C2 1.497, H12 1.085, H13 1.092, H14 1.090
C2: C1 1.497, O3 1.214, C4 1.525
O3: C2 1.214
C4: C2 1.525, C5 1.505, H15 1.089, H16 1.086
C5: C4 1.505, C6 1.335, H17 1.084
C6: C5 1.335, C7 1.504, H18 1.082
C7: C6 1.504, O8 1.359, N9 1.547, H19 1.088
O8: C7 1.359, H20 0.976
N9: C7 1.547, O10 1.222, O11 1.213
O10: N9 1.222
O11: N9 1.213

Angles: C1–C2–O3 122°, C1–C2–C4 118°, O3–C2–C4 120°, C2–C4–C5 111°, C4–C5–C6 128°, C5–C6–C7 128°, C6–C7–O8 118°, C6–C7–N9 105°, O8–C7–N9 111°, C7–N9–O10 116°, C7–N9–O11 118°, O10–N9–O11 126°

C7 [C@H]: H19, O8, N9 anticlockwise seen from C6
C5=C6 Z: C4 and C7 on the same side

C1: at (-1.523, -1.208, -2.427)
C2: at (-1.101, -0.808, -1.047)
O3: at (-1.806, -0.124, -0.333)
C4: at (0.264, -1.282, -0.560)
C5: at (1.226, -0.127, -0.477)
C6: at (1.403, 0.724, 0.536)
C7: at (0.707, 0.726, 1.869)
O8: at (-0.402, -0.045, 2.015)
N9: at (0.372, 2.213, 2.132)
O10: at (1.309, 2.921, 2.470)
O11: at (-0.772, 2.573, 1.948)
H12: at (-2.499, -0.797, -2.662)
H13: at (-0.782, -0.856, -3.147)
H14: at (-1.543, -2.296, -2.498)
H15: at (0.658, -2.031, -1.245)
H16: at (0.120, -1.735, 0.417)
H17: at (1.831, 0.043, -1.360)
H18: at (2.144, 1.506, 0.431)
H19: at (1.408, 0.495, 2.669)
H20: at (-1.013, 0.107, 1.269)

CC(C)[C@H]1C[C@@H]2CCC[C@H]1C2

Bonds of each atom but hydrogen, with their lengths:
C1: C2 1.526, H12 1.088, H13 1.091, H14 1.093
C2: C1 1.526, C3 1.525, C4 1.534, H15 1.096
C3: C2 1.525, H16 1.093, H17 1.088, H18 1.090
C4: C2 1.534, C5 1.556, C10 1.547, H19 1.096
C5: C4 1.556, C6 1.537, H20 1.091, H21 1.092
C6: C5 1.537, C7 1.530, C11 1.528, H22 1.092
C7: C6 1.530, C8 1.529, H23 1.093, H24 1.092
C8: C7 1.529, C9 1.529, H25 1.092, H26 1.093
C9: C8 1.529, C10 1.533, H27 1.094, H28 1.093
C10: C4 1.547, C9 1.533, C11 1.529, H29 1.088
C11: C6 1.528, C10 1.529, H30 1.092, H31 1.091

Angles: C1–C2–C3 109°, C1–C2–C4 111°, C3–C2–C4 112°, C2–C4–C5 113°, C2–C4–C10 114°, C5–C4–C10 104°, C4–C5–C6 106°, C5–C6–C7 112°, C5–C6–C11 101°, C7–C6–C11 109°, C6–C7–C8 111°, C7–C8–C9 112°, C8–C9–C10 111°, C4–C10–C9 111°, C4–C10–C11 103°, C9–C10–C11 109°, C6–C11–C10 101°

C1: at (-0.387, 1.722, -2.456)
C2: at (-1.093, 0.859, -1.414)
C3: at (-2.032, -0.107, -2.129)
C4: at (-0.070, 0.122, -0.540)
C5: at (0.892, 1.091, 0.206)
C6: at (0.837, 0.692, 1.689)
C7: at (1.801, -0.448, 2.024)
C8: at (1.628, -1.626, 1.065)
C9: at (0.155, -1.981, 0.857)
C10: at (-0.691, -0.730, 0.592)
C11: at (-0.601, 0.189, 1.811)
H12: at (0.277, 2.456, -2.005)
H13: at (-1.112, 2.258, -3.070)
H14: at (0.210, 1.091, -3.119)
H15: at (-1.687, 1.512, -0.764)
H16: at (-1.457, -0.811, -2.736)
H17: at (-2.704, 0.431, -2.795)
H18: at (-2.644, -0.686, -1.438)
H19: at (0.499, -0.529, -1.214)
H20: at (1.906, 1.067, -0.196)
H21: at (0.530, 2.116, 0.104)
H22: at (1.041, 1.545, 2.339)
H23: at (1.612, -0.774, 3.050)
H24: at (2.833, -0.092, 1.987)
H25: at (2.178, -2.496, 1.429)
H26: at (2.072, -1.366, 0.101)
H27: at (-0.234, -2.485, 1.747)
H28: at (0.057, -2.682, 0.024)
H29: at (-1.715, -1.024, 0.373)
H30: at (-1.306, 1.019, 1.726)
H31: at (-0.796, -0.331, 2.750)